Electron affinities of radicals, calculated (isolated molecules, 298.15 K, ±3 kJ/mol):

radical: anion | electron affinity (kJ/mol)
[NH]C(=O)NNc1c(C(F)(F)F)cnc2ccccc12: [NH-]C(=O)NNc1c(C(F)(F)F)cnc2ccccc12 | 348
NC(=O)[N]Nc1c(C(F)(F)F)cnc2ccccc12: NC(=O)[N-]Nc1c(C(F)(F)F)cnc2ccccc12 | 247
NC(=O)N[N]c1c(C(F)(F)F)cnc2ccccc12: NC(=O)N[N-]c1c(C(F)(F)F)cnc2ccccc12 | 274